# Electron affinities of radicals (calculated, gas phase, 298.15 K, ±0.02 eV)

radical: anion, electron affinity (eV)
[NH]C(=O)CC(=O)CO: [NH-]C(=O)CC(=O)CO, 3.715
NC(=O)[CH]C(=O)CO: NC(=O)[CH-]C(=O)CO, 3.138
NC(=O)CC(=O)[CH]O: NC(=O)CC(=O)[CH-]O, 2.088
NC(=O)CC(=O)C[O]: NC(=O)CC(=O)C[O-], 2.722
NC[CH]C(=O)C(O)O: NC[CH-]C(=O)C(O)O, 2.499
NCCC(=O)[C](O)O: NCCC(=O)[C-](O)O, 1.000
NCCC(=O)C([O])O: NCCC(=O)C([O-])O, 2.653
O=C([CH]Br)C(O)Cl: O=C([CH-]Br)C(O)Cl, 2.938
O=C(CBr)[C](O)Cl: O=C(CBr)[C-](O)Cl, 2.126
O=C([CH]CO)C(O)Br: O=C([CH-]CO)C(O)Br, 2.985
O=C(CCO)[C](O)Br: O=C(CCO)[C-](O)Br, 2.165